# Reaction enthalpies from bond strengths (computed, gas phase, 298.15 K, bond dissociation enthalpies in kJ/mol, machine-learned potential, ±3 kJ/mol)

CC(=O)Nc1c(Br)cnc(N(C)C)c1C(C)(C)C + Br → CBr + CC(=O)Nc1c(Br)cnc(N(C)C)c1C(C)C: ΔH -7 kJ/mol
  broken: C-C in CC(=O)Nc1c(Br)cnc(N(C)C)c1C(C)(C)C 288, Br-H in Br 365
  formed: C-Br in CBr 294, C-H in CC(=O)Nc1c(Br)cnc(N(C)C)c1C(C)C 366